Conformers (computed, gas phase, atoms numbered as in the SMILES, hydrogens last, ±0.1 kcal/mol)

C(=C/[C@@H]1ON[C@H]2CCS[C@@H]21)/c1cnc2nc3c(cc2c1)CCCC3:

| conformer | shape | energy above the lowest (kcal/mol) |
| --- | --- | --- |
| 1 | C1-C2-C3-O4 -90°; C2-C1-C11-C12 -142° | 0.00 |
| 2 | C1-C2-C3-O4 -139°; C2-C1-C11-C12 144° | 0.46 |
| 3 | C1-C2-C3-O4 -87°; C2-C1-C11-C12 -146° | 1.08 |

C(=C/[C@@H]1ON[C@H]2CCS[C@H]21)/c1cnc2nc3c(cc2c1)CCCC3:

| conformer | shape | energy above the lowest (kcal/mol) |
| --- | --- | --- |
| 1 | C1-C2-C3-O4 -95°; C2-C1-C11-C12 -145° | 0.00 |
| 2 | C1-C2-C3-O4 -122°; C2-C1-C11-C12 -41° | 0.19 |
| 3 | C1-C2-C3-O4 167°; C2-C1-C11-C12 -145° | 0.53 |
| 4 | C1-C2-C3-O4 168°; C2-C1-C11-C12 37° | 2.42 |
| 5 | C1-C2-C3-O4 21°; C2-C1-C11-C12 48° | 2.94 |

CC(=O)N[C@@]1(N)C[C@H](C(=O)Nc2cccc3c2SCC3)CN1:

| conformer | shape | energy above the lowest (kcal/mol) |
| --- | --- | --- |
| 1 | C1-C2-N4-C5 -171°; C2-N4-C5-N6 66°; N4-C5-N6-H27 -174°; C7-C8-C9-O10 111°; C8-C9-N11-C12 173°; hydrogen bond N11-H···N22 2.02 Å; hydrogen bond N22-H···O3 2.18 Å | 0.00 |
| 2 | C1-C2-N4-C5 177°; C2-N4-C5-N6 176°; N4-C5-N6-H27 152°; C7-C8-C9-O10 -43°; C8-C9-N11-C12 177°; hydrogen bond N6-H···O10 2.17 Å; hydrogen bond N22-H···O3 2.11 Å | 0.07 |
| 3 | C1-C2-N4-C5 174°; C2-N4-C5-N6 63°; N4-C5-N6-H27 -63°; C7-C8-C9-O10 119°; C8-C9-N11-C12 179°; hydrogen bond N6-H···O3 2.28 Å; hydrogen bond N11-H···N6 2.02 Å | 0.96 |
| 4 | C1-C2-N4-C5 173°; C2-N4-C5-N6 -60°; N4-C5-N6-H27 -65°; C7-C8-C9-O10 122°; C8-C9-N11-C12 179°; hydrogen bond N11-H···N6 2.01 Å | 1.36 |
| 5 | C1-C2-N4-C5 177°; C2-N4-C5-N6 47°; N4-C5-N6-H27 54°; C7-C8-C9-O10 120°; C8-C9-N11-C12 -179°; hydrogen bond N6-H···O3 2.23 Å; hydrogen bond N11-H···N6 2.02 Å | 3.88 |

CC(C)(C)C/C=C/CN:

| conformer | shape | energy above the lowest (kcal/mol) |
| --- | --- | --- |
| 1 | C1-C2-C5-C6 61°; C2-C5-C6-C7 115°; C6-C7-C8-N9 122°; C7-C8-N9-H25 -66° | 0.00 |
| 2 | C1-C2-C5-C6 -62°; C2-C5-C6-C7 114°; C6-C7-C8-N9 -123°; C7-C8-N9-H25 65° | 0.00 |
| 3 | C1-C2-C5-C6 -61°; C2-C5-C6-C7 -115°; C6-C7-C8-N9 116°; C7-C8-N9-H25 64° | 0.08 |
| 4 | C1-C2-C5-C6 -61°; C2-C5-C6-C7 115°; C6-C7-C8-N9 0°; C7-C8-N9-H25 59° | 0.12 |
| 5 | C1-C2-C5-C6 -61°; C2-C5-C6-C7 115°; C6-C7-C8-N9 -5°; C7-C8-N9-H25 177° | 0.36 |